Reaction energies (calculated, gas phase, 298.15 K, from a machine-learned potential, ±0.6 kcal/mol)

reaction: type | heat of reaction (kcal/mol)
CC=NC(=O)CCC + ClCl (chlorine) -> CC=NC(=O)C(Cl)CC + Cl (hydrogen chloride): chlorination of a saturated carbon | -27.5
CC=NC(=O)CCC + ClCl (chlorine) -> CCCC(=O)N=CCCl + Cl (hydrogen chloride): chlorination of a saturated carbon | -25.1
CC=NC(=O)CCC + [H][H] (hydrogen) -> CCCC(=O)NCC: hydrogenation of the C=N bond | -31.9
CC=NC(=O)CCC + C (methane) -> CC=NC(C)=O + CCC (propane): exchange of groups with methane | 2.9
CC=NC(=O)CCC + C (methane) -> C=NC(=O)CCC + CC (ethane): exchange of groups with methane | 9.6